Calculated tautomeric equilibria (gas phase, 298.15 K, from a machine-learned potential, ±2 kJ/mol)

tautomer A            tautomer B            ΔH (A to B) (kJ/mol)  ΔG (A to B) (kJ/mol)
CC(C)CN=C(O)OC=C(O)O  CC(C)CNC(=O)OCC(=O)O  -177.2                -178.9
CC(C)CN=C(O)OCC(=O)O  CC(C)CNC(=O)OCC(=O)O  -82.9                 -85.8
CC(C)CNC(=O)OC=C(O)O  CC(C)CNC(=O)OCC(=O)O  -100.9                -101.8
C=CC(O)=C(O)OCC1CC1   C=CC(O)C(=O)OCC1CC1   -88.6                 -87.9
C=CC(=O)C(O)OCC1CC1   C=CC(O)C(=O)OCC1CC1   -55.1                 -52.7